**Interaction energies (calculated, gas phase, molecules kept rigid in the shapes that they have in contact, zero with the same shapes far apart, ±0.004 eV)**

formate (O=C[O-]) and formaldehyde (C=O), O···C

distance (Å)	interaction energy (eV)
2.60	-0.482
2.80	-0.581
3.00	-0.605
3.20	-0.590
3.40	-0.558
3.70	-0.496
4.00	-0.434
4.50	-0.345
5.00	-0.277
6.00	-0.186
7.00	-0.133
9.00	-0.078

O=C1C[C@@H]1S and dimethyl ether (COC), C···O

distance (Å)	interaction energy (eV)
2.52	-0.119
2.72	-0.204
2.92	-0.223
3.12	-0.212
3.32	-0.189
3.62	-0.150
3.92	-0.116
4.42	-0.075
4.92	-0.050
5.92	-0.024
6.92	-0.013
8.92	-0.006

CC[C@@H](Br)CN and dimethyl sulfide (CSC), C···S

distance (Å)	interaction energy (eV)
3.11	-0.112
3.31	-0.187
3.51	-0.204
3.71	-0.194
3.91	-0.173
4.21	-0.136
4.51	-0.104
5.01	-0.066
5.51	-0.043
6.51	-0.020
7.51	-0.012
9.51	-0.005

OCC(F)(F)F and acetonitrile (CC#N), H···N

distance (Å)	interaction energy (eV)
1.59	-0.150
1.79	-0.304
1.99	-0.338
2.19	-0.320
2.39	-0.283
2.69	-0.224
2.99	-0.174
3.49	-0.116
3.99	-0.080
4.99	-0.042
5.99	-0.025
7.99	-0.011

CC[S@@](C)=O and uracil (O=c1cc[nH]c(=O)[nH]1), O···H

distance (Å)	interaction energy (eV)
1.33	-0.319
1.53	-0.677
1.73	-0.754
1.93	-0.712
2.13	-0.628
2.43	-0.492
2.73	-0.377
3.23	-0.244
3.73	-0.163
4.73	-0.082
5.73	-0.047
7.73	-0.020

OCCO[SiH3] and furan (c1ccoc1), H···C

distance (Å)	interaction energy (eV)
1.98	-0.078
2.18	-0.154
2.38	-0.172
2.58	-0.163
2.78	-0.143
3.08	-0.111
3.38	-0.084
3.88	-0.051
4.38	-0.032
5.38	-0.013
6.38	-0.006
8.38	-0.001